# Enthalpies of isomers of C7H17BNO2P, calculated (isolated molecules, 298.15 K, ±2 kJ/mol)

isomer: relative enthalpy (kJ/mol)
- CP(C)N1CCCC[C@@H]1B(O)O: 29.0
- CP(C)OB(O)[C@@H]1CC[C@H](N)C1: 0.0